Effects of one substituent, computed (gas phase, 298.15 K, ±3 kJ/mol)

Bond dissociation enthalpy:

substituent: molecule, product, bond dissociation enthalpy (kJ/mol)
acetamido: CC(=O)NCCCP(=O)(O)O, CC(=O)NCC[CH]P(=O)(O)O + [H], 403.5
benzyl: O=P(O)(O)CCCCc1ccccc1, O=P(O)(O)[CH]CCCc1ccccc1 + [H], 405.0
methylsulfonyl: CS(=O)(=O)CCCP(=O)(O)O, CS(=O)(=O)CC[CH]P(=O)(O)O + [H], 407.2
nitro: O=[N+]([O-])CCCP(=O)(O)O, O=[N+]([O-])CC[CH]P(=O)(O)O + [H], 409.7
amino: NCCCP(=O)(O)O, NCC[CH]P(=O)(O)O + [H], 415.0
formyl: O=CCCCP(=O)(O)O, O=CCC[CH]P(=O)(O)O + [H], 415.5
cyano: N#CCCCP(=O)(O)O, N#CCC[CH]P(=O)(O)O + [H], 417.1
H: CCCP(=O)(O)O, CC[CH]P(=O)(O)O + [H], 417.5

cyanomethyl: N#CCC(c1ccccc1)c1ccc(C#N)cc1, N#CCC(c1[c]cccc1)c1ccc(C#N)cc1 + [H], 466.3
propynyl: CC#CC(c1ccccc1)c1ccc(C#N)cc1, CC#CC(c1[c]cccc1)c1ccc(C#N)cc1 + [H], 471.0
cyano: N#Cc1ccc(C(C#N)c2ccccc2)cc1, N#Cc1ccc(C(C#N)c2[c]cccc2)cc1 + [H], 471.3
H: N#Cc1ccc(Cc2ccccc2)cc1, N#Cc1ccc(Cc2[c]cccc2)cc1 + [H], 471.5
difluoromethyl: N#Cc1ccc(C(c2ccccc2)C(F)F)cc1, N#Cc1ccc(C(c2[c]cccc2)C(F)F)cc1 + [H], 472.3
fluoro: N#Cc1ccc(C(F)c2ccccc2)cc1, N#Cc1ccc(C(F)c2[c]cccc2)cc1 + [H], 472.7
chloro: N#Cc1ccc(C(Cl)c2ccccc2)cc1, N#Cc1ccc(C(Cl)c2[c]cccc2)cc1 + [H], 473.1

Deprotonation enthalpy:

substituent: molecule, product, deprotonation enthalpy (kJ/mol)
carboxy: C#CC(NC(=O)c1ccccc1)C(=O)O, C#CC([N-]C(=O)c1ccccc1)C(=O)O, 1377.2
methylsulfonyl: C#CC(NC(=O)c1ccccc1)S(C)(=O)=O, C#CC([N-]C(=O)c1ccccc1)S(C)(=O)=O, 1394.3
cyano: C#CC(C#N)NC(=O)c1ccccc1, C#CC(C#N)[N-]C(=O)c1ccccc1, 1399.7
nitro: C#CC(NC(=O)c1ccccc1)[N+](=O)[O-], C#CC([N-]C(=O)c1ccccc1)[N+](=O)[O-], 1401.0
carbamoyl: C#CC(NC(=O)c1ccccc1)C(N)=O, C#CC([N-]C(=O)c1ccccc1)C(N)=O, 1411.8
chloro: C#CC(Cl)NC(=O)c1ccccc1, C#CC(Cl)[N-]C(=O)c1ccccc1, 1413.1
trifluoromethyl: C#CC(NC(=O)c1ccccc1)C(F)(F)F, C#CC([N-]C(=O)c1ccccc1)C(F)(F)F, 1416.8
hydroxymethyl: C#CC(CO)NC(=O)c1ccccc1, C#CC(CO)[N-]C(=O)c1ccccc1, 1420.3
formyl: C#CC(C=O)NC(=O)c1ccccc1, C#CC(C=O)[N-]C(=O)c1ccccc1, 1422.8
mercapto: C#CC(S)NC(=O)c1ccccc1, C#CC(S)[N-]C(=O)c1ccccc1, 1423.6
acetamido: C#CC(NC(C)=O)NC(=O)c1ccccc1, C#CC([N-]C(=O)c1ccccc1)NC(C)=O, 1424.0
acetyl: C#CC(NC(=O)c1ccccc1)C(C)=O, C#CC([N-]C(=O)c1ccccc1)C(C)=O, 1428.2
fluoro: C#CC(F)NC(=O)c1ccccc1, C#CC(F)[N-]C(=O)c1ccccc1, 1429.5
hydroxy: C#CC(O)NC(=O)c1ccccc1, C#CC(O)[N-]C(=O)c1ccccc1, 1429.6
acetoxy: C#CC(NC(=O)c1ccccc1)OC(C)=O, C#CC([N-]C(=O)c1ccccc1)OC(C)=O, 1431.4
methylthio: C#CC(NC(=O)c1ccccc1)SC, C#CC([N-]C(=O)c1ccccc1)SC, 1431.8
ethynyl: C#CC(C#C)NC(=O)c1ccccc1, C#CC(C#C)[N-]C(=O)c1ccccc1, 1436.8
methoxycarbonyl: C#CC(NC(=O)c1ccccc1)C(=O)OC, C#CC([N-]C(=O)c1ccccc1)C(=O)OC, 1437.9
phenyl: C#CC(NC(=O)c1ccccc1)c1ccccc1, C#CC([N-]C(=O)c1ccccc1)c1ccccc1, 1439.8
aminomethyl: C#CC(CN)NC(=O)c1ccccc1, C#CC(CN)[N-]C(=O)c1ccccc1, 1441.6
amino: C#CC(N)NC(=O)c1ccccc1, C#CC(N)[N-]C(=O)c1ccccc1, 1442.7
methoxy: C#CC(NC(=O)c1ccccc1)OC, C#CC([N-]C(=O)c1ccccc1)OC, 1443.1
vinyl: C#CC(C=C)NC(=O)c1ccccc1, C#CC(C=C)[N-]C(=O)c1ccccc1, 1445.8
dimethylamino: C#CC(NC(=O)c1ccccc1)N(C)C, C#CC([N-]C(=O)c1ccccc1)N(C)C, 1447.6
tert-butyl: C#CC(NC(=O)c1ccccc1)C(C)(C)C, C#CC([N-]C(=O)c1ccccc1)C(C)(C)C, 1450.8
cyclopropyl: C#CC(NC(=O)c1ccccc1)C1CC1, C#CC([N-]C(=O)c1ccccc1)C1CC1, 1451.0
isopropyl: C#CC(NC(=O)c1ccccc1)C(C)C, C#CC([N-]C(=O)c1ccccc1)C(C)C, 1452.3
H: C#CCNC(=O)c1ccccc1, C#CC[N-]C(=O)c1ccccc1, 1453.5
ethyl: C#CC(CC)NC(=O)c1ccccc1, C#CC(CC)[N-]C(=O)c1ccccc1, 1454.0
methyl: C#CC(C)NC(=O)c1ccccc1, C#CC(C)[N-]C(=O)c1ccccc1, 1454.4